**Enthalpies of isomers (calculated, isolated molecules, 298.15 K, ±0.3 kcal/mol)**

C15H26FNO

isomer: relative enthalpy (kcal/mol)
O[C@@H]([C@@H]1CCC[C@@H]1F)[C@@H]1CC[C@H]2CCCC[C@@H]2N1: 0.0
O[C@@H]([C@H]1CCC[C@@H]1F)[C@H]1CC[C@@H]2CCCC[C@@H]2N1: 2.2
O[C@@H]([C@H]1CCC[C@@H]1F)[C@@H]1CC[C@H]2CCCC[C@H]2N1: 6.7
O[C@@H]([C@@H]1CCC[C@@H]1F)[C@H]1CC[C@H]2CCCC[C@H]2N1: 7.9

C7H10O3

C=C/C=C/[C@@H](O)CC(=O)O: 0.0
CC(=O)C[C@@H](O)/C=C/C=O: 7.8
O=C(O)/C=C/[C@@H](O)C1CC1: 10.4
CC(=O)C/C=C/[C@@H](O)C=O: 12.6
O=C(O)[C@@H](O)/C=C/C1CC1: 13.2
CC(=O)/C=C/[C@@H](O)[C@@H]1CO1: 33.2
C=CO[C@@H](/C=C/C=O)OC: 40.4
C=CO[C@@H](O)/C=C/[C@H]1CO1: 53.4

C11H8F3N5O

O=C(/N=C/c1ccnnc1)c1ccc(NC(F)(F)F)[nH]1: 0.0
O=C(/N=C\c1ccnnc1)c1ccc(NC(F)(F)F)[nH]1: 3.7

C11H22OSi

C=CO[C@@H](/C=C/[Si](C)(C)C)C(C)C: 0.0
C=CO[C@@H](/C=C\[Si](C)(C)C)C(C)C: 2.0